Calculated positions (Å) and forces (meV/Å, ±9), one bond to hydrogen stretched or pressed. Atoms in the order of the SMILES, hydrogens last

molecule	bond	relaxed length (Å)	length (Å)	force on H, away from its neighbour (meV/Å)	energy above the relaxed shape (meV)
NC(=O)/C=C/C(=O)CCO	C5–H14	1.082	1.299	-4201	556

**NC(=O)/C=C/C(=O)CCO**

19
positions, forces
N -1.190 -0.062 -3.961 15 -17 11
C -0.497 -0.675 -2.967 2 -33 -36
O 0.129 -1.703 -3.136 -8 0 -34
C -0.572 0.018 -1.648 165 -236 -5
C 0.079 -0.472 -0.592 1989 -3109 -390
C 0.016 0.205 0.731 116 -108 151
O -0.621 1.231 0.892 4 -45 -79
C 0.787 -0.439 1.855 9 7 -3
C 0.595 0.273 3.180 -20 -18 9
O 1.082 1.599 3.146 5 12 -8
H -1.683 0.796 -3.811 -10 18 3
H -1.169 -0.468 -4.878 -3 2 -1
H -1.155 0.925 -1.544 15 -4 37
H 0.778 -1.560 -0.719 -2275 3515 346
H 1.844 -0.442 1.572 -18 -9 -4
H 0.482 -1.487 1.921 9 13 -6
H 1.154 -0.243 3.958 -6 3 -4
H -0.463 0.253 3.455 10 6 4
H 0.520 2.069 2.523 2 3 9